# Calculated interaction energies (isolated molecules, molecules kept rigid in the shapes that they have in contact, zero with the same shapes far apart, ±0.4 kJ/mol)

## tetrahydrofuran, C1CCOC1 and pyridine, c1ccncc1, O···C

distance (Å),energy (kJ/mol)
2.74,-8
2.94,-17
3.14,-19
3.34,-18
3.54,-16
3.84,-12
4.14,-9
4.64,-5
5.14,-3
6.14,-1
7.14,-1
9.14,0

## C[P@@H]S and methyl formate, COC=O, S···C

distance (Å),energy (kJ/mol)
3.09,-10
3.29,-16
3.49,-17
3.69,-16
3.89,-14
4.19,-11
4.49,-9
4.99,-5
5.49,-3
6.49,-2
7.49,-1
9.49,0

## chloroform, ClC(Cl)Cl and acrolein, C=CC=O, Cl···C

distance (Å),energy (kJ/mol)
3.30,-10
3.50,-20
3.70,-22
3.90,-21
4.10,-18
4.40,-14
4.70,-11
5.20,-7
5.70,-4
6.70,-2
7.70,-1
9.70,0

## [SiH3]c1cnc[nH]1 and furan, c1ccoc1, Si···C

distance (Å),energy (kJ/mol)
3.51,-14
3.71,-21
3.91,-23
4.11,-22
4.31,-20
4.61,-16
4.91,-13
5.41,-8
5.91,-5
6.91,-2
7.91,-1
9.91,0

## chloroform, ClC(Cl)Cl and fluoroform, FC(F)F, Cl···C

distance (Å),energy (kJ/mol)
3.31,-5
3.51,-8
3.71,-9
3.91,-8
4.11,-7
4.41,-6
4.71,-5
5.21,-3
5.71,-2
6.71,-1
7.71,0
9.71,0

## tetramethylammonium, C[N+](C)(C)C and pyridine, c1ccncc1, C···N

distance (Å),energy (kJ/mol)
3.02,-47
3.22,-57
3.42,-59
3.62,-58
3.82,-54
4.12,-48
4.42,-41
4.92,-32
5.42,-25
6.42,-16
7.42,-11
9.42,-7